Distorted molecules: calculated forces (nN, ±0.014) and positions (pm); atoms in the order of the SMILES, hydrogens last

**S/C=C/C=C\C=C/Br**

Energy above the relaxed shape: 481 zJ

atom Fx Fy Fz x y z
S1 -1.706 1.586 0.682 -256.0 -233.2 196.9
C2 -3.000 14.440 0.840 -115.5 -217.3 95.8
C3 2.026 -15.288 -0.338 -64.1 -87.5 59.4
C4 -2.200 -15.655 3.866 50.6 -80.6 -19.4
C5 7.795 13.557 -7.338 105.5 15.3 -73.6
C6 -3.567 -7.400 4.353 62.9 164.5 -64.0
C7 1.022 -0.130 -1.105 122.8 268.2 -114.7
Br8 -0.760 0.685 0.405 279.5 250.8 -221.7
H9 1.177 -2.277 -0.655 -299.0 -99.8 213.6
H10 5.175 -8.447 -1.339 -71.2 -302.5 95.1
H11 -6.660 9.435 2.729 -125.9 -21.6 86.2
H12 -1.390 6.358 0.227 93.8 -204.2 -33.6
H13 -1.416 -0.020 0.944 197.4 2.4 -135.7
H14 3.085 0.861 -2.919 -30.3 171.9 9.0
H15 0.423 2.298 -0.352 75.2 360.5 -98.9

Bond to hydrogen, length, relaxed length, force on H away from its neighbour:
S1–H9 141.2 133.8 -2.588
C2–H10 96.0 108.4 9.891
C3–H11 94.2 108.3 11.742
C4–H12 131.7 108.3 -6.447
C5–H13 111.7 108.1 -1.688
C6–H14 118.6 108.3 -4.167
C7–H15 105.0 107.6 1.775

**CC(=O)Nc1ccc(C(F)(F)F)s1**

Energy above the relaxed shape: 975 zJ

atom Fx Fy Fz x y z
C1 9.064 -13.458 -2.902 175.2 152.6 317.4
C2 0.141 -1.001 -7.941 88.2 118.9 208.8
O3 -4.301 4.509 -0.707 27.5 206.6 155.2
N4 -3.438 3.436 -0.004 91.9 2.1 129.4
C5 12.400 -8.538 8.222 -1.5 -21.4 5.7
C6 -10.087 10.776 -2.664 39.4 -159.3 -49.0
C7 2.691 16.884 3.093 -57.6 -173.2 -151.1
C8 8.189 -6.336 12.726 -106.8 -41.3 -207.8
C9 -5.408 3.763 -2.844 -199.2 -27.5 -305.1
F10 -2.618 0.265 -0.291 -312.0 18.9 -248.3
F11 0.824 -0.060 -0.790 -233.0 -134.8 -374.4
F12 -0.388 -0.317 -2.429 -159.4 75.6 -382.5
S13 -1.886 -1.930 -6.287 -87.0 95.0 -63.3
H14 -2.062 6.101 4.559 150.3 238.5 356.7
H15 -4.544 0.868 0.741 291.4 151.8 279.6
H16 -0.349 3.771 1.954 182.4 45.6 363.5
H17 0.905 -3.492 -0.221 147.0 -66.5 170.6
H18 2.996 -4.084 3.605 78.5 -236.4 0.0
H19 -2.131 -11.156 -7.818 -73.3 -245.0 -207.8

Bond to hydrogen, length, relaxed length, force on H away from its neighbour:
C1–H14 97.7 108.5 7.724
C1–H15 122.2 108.9 -4.556
C1–H16 116.7 108.8 -2.706
N4–H17 97.2 100.5 2.885
C6–H18 99.4 107.9 6.125
C7–H19 92.8 107.8 13.765